Conformers, computed (gas phase, atoms numbered as in the SMILES, hydrogens last, from a machine-learned potential, ±0.1 kcal/mol)

CC(=O)O/C=C/[C@H]1C[C@@H]1Oc1ccccc1

| conformer | shape | relative energy (kcal/mol) |
| --- | --- | --- |
| 1 | C1-C2-O4-C5 -180°; C2-O4-C5-C6 180°; C5-C6-C7-C8 149°; C8-C9-O10-C11 -151°; C9-O10-C11-C12 -176° | 0.00 |
| 2 | C1-C2-O4-C5 -179°; C2-O4-C5-C6 -175°; C5-C6-C7-C8 151°; C8-C9-O10-C11 -150°; C9-O10-C11-C12 4° | 0.03 |
| 3 | C1-C2-O4-C5 179°; C2-O4-C5-C6 176°; C5-C6-C7-C8 17°; C8-C9-O10-C11 -150°; C9-O10-C11-C12 -1° | 0.38 |
| 4 | C1-C2-O4-C5 -178°; C2-O4-C5-C6 -177°; C5-C6-C7-C8 -84°; C8-C9-O10-C11 -151°; C9-O10-C11-C12 3° | 1.15 |

CC(=O)O/C=C\[C@H]1C[C@@H]1Oc1ccccc1

| conformer | shape | relative energy (kcal/mol) |
| --- | --- | --- |
| 1 | C1-C2-O4-C5 -178°; C2-O4-C5-C6 178°; C5-C6-C7-C8 160°; C8-C9-O10-C11 -149°; C9-O10-C11-C12 3° | 0.00 |
| 2 | C1-C2-O4-C5 178°; C2-O4-C5-C6 179°; C5-C6-C7-C8 144°; C8-C9-O10-C11 82°; C9-O10-C11-C12 180° | 1.29 |
| 3 | C1-C2-O4-C5 178°; C2-O4-C5-C6 176°; C5-C6-C7-C8 -37°; C8-C9-O10-C11 -152°; C9-O10-C11-C12 2° | 1.47 |
| 4 | C1-C2-O4-C5 180°; C2-O4-C5-C6 180°; C5-C6-C7-C8 -118°; C8-C9-O10-C11 83°; C9-O10-C11-C12 0° | 2.39 |
| 5 | C1-C2-O4-C5 -179°; C2-O4-C5-C6 -177°; C5-C6-C7-C8 74°; C8-C9-O10-C11 -151°; C9-O10-C11-C12 4° | 2.77 |